**Calculated bond dissociation enthalpy by substituent (isolated molecules, 298.15 K, ±2 kJ/mol)**

| substituent | molecule | product | bond dissociation enthalpy (kJ/mol) |
| --- | --- | --- | --- |
| carbamoyl | NC(=O)CNCC(N)=O | [CH2]C(N)=O + [NH]CC(N)=O | 328 |
| amino | NCNCC(N)=O | [NH]CN + [CH2]C(N)=O | 336 |
| tert-butyl | CC(C)(C)CNCC(N)=O | CC(C)(C)C[NH] + [CH2]C(N)=O | 338 |
| isopropyl | CC(C)CNCC(N)=O | CC(C)C[NH] + [CH2]C(N)=O | 338 |
| hydroxymethyl | NC(=O)CNCCO | [CH2]C(N)=O + [NH]CCO | 339 |
| methylthio | CSCNCC(N)=O | CSC[NH] + [CH2]C(N)=O | 339 |
| aminomethyl | NCCNCC(N)=O | [NH]CCN + [CH2]C(N)=O | 339 |
| ethyl | CCCNCC(N)=O | CCC[NH] + [CH2]C(N)=O | 340 |
| formyl | NC(=O)CNCC=O | [CH2]C(N)=O + [NH]CC=O | 340 |
| H | CNCC(N)=O | C[NH] + [CH2]C(N)=O | 340 |
| dimethylamino | CN(C)CNCC(N)=O | CN(C)C[NH] + [CH2]C(N)=O | 340 |
| methyl | CCNCC(N)=O | CC[NH] + [CH2]C(N)=O | 340 |
| acetyl | CC(=O)CNCC(N)=O | CC(=O)C[NH] + [CH2]C(N)=O | 341 |
| carboxy | NC(=O)CNCC(=O)O | [CH2]C(N)=O + [NH]CC(=O)O | 341 |
| methoxycarbonyl | COC(=O)CNCC(N)=O | COC(=O)C[NH] + [CH2]C(N)=O | 341 |
| mercapto | NC(=O)CNCS | [CH2]C(N)=O + [NH]CS | 342 |
| cyclopropyl | NC(=O)CNCC1CC1 | [CH2]C(N)=O + [NH]CC1CC1 | 342 |
| vinyl | C=CCNCC(N)=O | C=CC[NH] + [CH2]C(N)=O | 342 |
| phenyl | NC(=O)CNCc1ccccc1 | [CH2]C(N)=O + [NH]Cc1ccccc1 | 342 |
| ethynyl | C#CCNCC(N)=O | C#CC[NH] + [CH2]C(N)=O | 344 |
| trifluoromethyl | NC(=O)CNCC(F)(F)F | [CH2]C(N)=O + [NH]CC(F)(F)F | 345 |
| hydroxy | NC(=O)CNCO | [CH2]C(N)=O + [NH]CO | 345 |
| methoxy | COCNCC(N)=O | COC[NH] + [CH2]C(N)=O | 345 |
| nitro | NC(=O)CNC[N+](=O)[O-] | [CH2]C(N)=O + [NH]C[N+](=O)[O-] | 345 |
| benzyl | NC(=O)CNCCc1ccccc1 | [CH2]C(N)=O + [NH]CCc1ccccc1 | 346 |
| cyano | N#CCNCC(N)=O | N#CC[NH] + [CH2]C(N)=O | 346 |
| acetamido | CC(=O)NCNCC(N)=O | CC(=O)NC[NH] + [CH2]C(N)=O | 346 |
| fluoro | NC(=O)CNCF | [CH2]C(N)=O + [NH]CF | 347 |
| methylsulfonyl | CS(=O)(=O)CNCC(N)=O | CS(=O)(=O)C[NH] + [CH2]C(N)=O | 349 |
| chloro | NC(=O)CNCCl | [CH2]C(N)=O + [NH]CCl | 351 |
| bromo | NC(=O)CNCBr | [CH2]C(N)=O + [NH]CBr | 353 |
| acetoxy | CC(=O)OCNCC(N)=O | CC(=O)OC[NH] + [CH2]C(N)=O | 355 |

| substituent | molecule | product | bond dissociation enthalpy (kJ/mol) |
| --- | --- | --- | --- |
| dimethylamino | CC(=O)c1cccc2ccc(N(C)C)cc12 | CC(=O)c1cc[c]c2ccc(N(C)C)cc12 + [H] | 472 |
| amino | CC(=O)c1cccc2ccc(N)cc12 | CC(=O)c1cc[c]c2ccc(N)cc12 + [H] | 472 |
| methoxy | COc1ccc2cccc(C(C)=O)c2c1 | COc1ccc2[c]ccc(C(C)=O)c2c1 + [H] | 472 |
| cyclopropyl | CC(=O)c1cccc2ccc(C3CC3)cc12 | CC(=O)c1cc[c]c2ccc(C3CC3)cc12 + [H] | 472 |
| methyl | CC(=O)c1cccc2ccc(C)cc12 | CC(=O)c1cc[c]c2ccc(C)cc12 + [H] | 472 |
| ethyl | CCc1ccc2cccc(C(C)=O)c2c1 | CCc1ccc2[c]ccc(C(C)=O)c2c1 + [H] | 472 |
| tert-butyl | CC(=O)c1cccc2ccc(C(C)(C)C)cc12 | CC(=O)c1cc[c]c2ccc(C(C)(C)C)cc12 + [H] | 472 |
| isopropyl | CC(=O)c1cccc2ccc(C(C)C)cc12 | CC(=O)c1cc[c]c2ccc(C(C)C)cc12 + [H] | 472 |
| hydroxy | CC(=O)c1cccc2ccc(O)cc12 | CC(=O)c1cc[c]c2ccc(O)cc12 + [H] | 472 |
| aminomethyl | CC(=O)c1cccc2ccc(CN)cc12 | CC(=O)c1cc[c]c2ccc(CN)cc12 + [H] | 473 |
| H | CC(=O)c1cccc2ccccc12 | CC(=O)c1cc[c]c2ccccc12 + [H] | 473 |
| acetamido | CC(=O)Nc1ccc2cccc(C(C)=O)c2c1 | CC(=O)Nc1ccc2[c]ccc(C(C)=O)c2c1 + [H] | 473 |
| methylthio | CSc1ccc2cccc(C(C)=O)c2c1 | CSc1ccc2[c]ccc(C(C)=O)c2c1 + [H] | 473 |
| hydroxymethyl | CC(=O)c1cccc2ccc(CO)cc12 | CC(=O)c1cc[c]c2ccc(CO)cc12 + [H] | 473 |
| vinyl | C=Cc1ccc2cccc(C(C)=O)c2c1 | C=Cc1ccc2[c]ccc(C(C)=O)c2c1 + [H] | 473 |
| mercapto | CC(=O)c1cccc2ccc(S)cc12 | CC(=O)c1cc[c]c2ccc(S)cc12 + [H] | 473 |
| fluoro | CC(=O)c1cccc2ccc(F)cc12 | CC(=O)c1cc[c]c2ccc(F)cc12 + [H] | 473 |
| acetoxy | CC(=O)Oc1ccc2cccc(C(C)=O)c2c1 | CC(=O)Oc1ccc2[c]ccc(C(C)=O)c2c1 + [H] | 473 |
| ethynyl | C#Cc1ccc2cccc(C(C)=O)c2c1 | C#Cc1ccc2[c]ccc(C(C)=O)c2c1 + [H] | 473 |
| chloro | CC(=O)c1cccc2ccc(Cl)cc12 | CC(=O)c1cc[c]c2ccc(Cl)cc12 + [H] | 473 |
| bromo | CC(=O)c1cccc2ccc(Br)cc12 | CC(=O)c1cc[c]c2ccc(Br)cc12 + [H] | 474 |
| methoxycarbonyl | COC(=O)c1ccc2cccc(C(C)=O)c2c1 | COC(=O)c1ccc2[c]ccc(C(C)=O)c2c1 + [H] | 474 |
| carbamoyl | CC(=O)c1cccc2ccc(C(N)=O)cc12 | CC(=O)c1cc[c]c2ccc(C(N)=O)cc12 + [H] | 474 |
| acetyl | CC(=O)c1ccc2cccc(C(C)=O)c2c1 | CC(=O)c1ccc2[c]ccc(C(C)=O)c2c1 + [H] | 474 |
| carboxy | CC(=O)c1cccc2ccc(C(=O)O)cc12 | CC(=O)c1cc[c]c2ccc(C(=O)O)cc12 + [H] | 474 |
| formyl | CC(=O)c1cccc2ccc(C=O)cc12 | CC(=O)c1cc[c]c2ccc(C=O)cc12 + [H] | 474 |
| trifluoromethyl | CC(=O)c1cccc2ccc(C(F)(F)F)cc12 | CC(=O)c1cc[c]c2ccc(C(F)(F)F)cc12 + [H] | 474 |
| methylsulfonyl | CC(=O)c1cccc2ccc(S(C)(=O)=O)cc12 | CC(=O)c1cc[c]c2ccc(S(C)(=O)=O)cc12 + [H] | 474 |
| cyano | CC(=O)c1cccc2ccc(C#N)cc12 | CC(=O)c1cc[c]c2ccc(C#N)cc12 + [H] | 475 |
| nitro | CC(=O)c1cccc2ccc([N+](=O)[O-])cc12 | CC(=O)c1cc[c]c2ccc([N+](=O)[O-])cc12 + [H] | 475 |

| substituent | molecule | product | bond dissociation enthalpy (kJ/mol) |
| --- | --- | --- | --- |
| dimethylamino | CNC(=O)NCN(C)C | C[NH] + CN(C)CN[C]=O | 389 |
| tert-butyl | CNC(=O)NCC(C)(C)C | C[NH] + CC(C)(C)CN[C]=O | 389 |
| ethyl | CCCNC(=O)NC | CCCN[C]=O + C[NH] | 390 |
| H | CNC(=O)NC | C[NH] + CN[C]=O | 390 |
| isopropyl | CNC(=O)NCC(C)C | C[NH] + CC(C)CN[C]=O | 390 |
| methyl | CCNC(=O)NC | CCN[C]=O + C[NH] | 391 |
| aminomethyl | CNC(=O)NCCN | C[NH] + NCCN[C]=O | 391 |
| cyclopropyl | CNC(=O)NCC1CC1 | C[NH] + O=[C]NCC1CC1 | 391 |
| vinyl | C=CCNC(=O)NC | C=CCN[C]=O + C[NH] | 392 |
| ethynyl | C#CCNC(=O)NC | C#CCN[C]=O + C[NH] | 393 |
| phenyl | CNC(=O)NCc1ccccc1 | C[NH] + O=[C]NCc1ccccc1 | 393 |
| amino | CNC(=O)NCN | C[NH] + NCN[C]=O | 393 |
| methylthio | CNC(=O)NCSC | C[NH] + CSCN[C]=O | 394 |
| benzyl | CNC(=O)NCCc1ccccc1 | C[NH] + O=[C]NCCc1ccccc1 | 394 |
| methoxycarbonyl | CNC(=O)NCC(=O)OC | C[NH] + COC(=O)CN[C]=O | 395 |
| acetyl | CNC(=O)NCC(C)=O | C[NH] + CC(=O)CN[C]=O | 395 |
| carboxy | CNC(=O)NCC(=O)O | C[NH] + O=[C]NCC(=O)O | 396 |
| hydroxymethyl | CNC(=O)NCCO | C[NH] + O=[C]NCCO | 396 |
| formyl | CNC(=O)NCC=O | C[NH] + O=[C]NCC=O | 396 |
| methoxy | CNC(=O)NCOC | C[NH] + COCN[C]=O | 396 |
| trifluoromethyl | CNC(=O)NCC(F)(F)F | C[NH] + O=[C]NCC(F)(F)F | 398 |
| carbamoyl | CNC(=O)NCC(N)=O | C[NH] + NC(=O)CN[C]=O | 399 |
| acetoxy | CNC(=O)NCOC(C)=O | C[NH] + CC(=O)OCN[C]=O | 399 |
| fluoro | CNC(=O)NCF | C[NH] + O=[C]NCF | 400 |
| mercapto | CNC(=O)NCS | C[NH] + O=[C]NCS | 400 |
| cyano | CNC(=O)NCC#N | C[NH] + N#CCN[C]=O | 401 |
| acetamido | CNC(=O)NCNC(C)=O | C[NH] + CC(=O)NCN[C]=O | 401 |
| chloro | CNC(=O)NCCl | C[NH] + O=[C]NCCl | 402 |
| hydroxy | CNC(=O)NCO | C[NH] + O=[C]NCO | 403 |
| bromo | CNC(=O)NCBr | C[NH] + O=[C]NCBr | 404 |
| methylsulfonyl | CNC(=O)NCS(C)(=O)=O | C[NH] + CS(=O)(=O)CN[C]=O | 405 |
| nitro | CNC(=O)NC[N+](=O)[O-] | C[NH] + O=[C]NC[N+](=O)[O-] | 410 |